Conformers, calculated (gas phase, atoms numbered as in the SMILES, hydrogens last, from a machine-learned potential, ±0.4 kJ/mol):

CC(C)(C)N[C@@H]1C[C@@H](C=O)[C@@H](C(F)F)[C@@H](F)N1:

conformer	shape	ΔE (kJ/mol)
1	C1-C2-N5-C6 52°; C2-N5-C6-C7 -98°; C7-C8-C9-O10 -10°; C8-C11-C12-F13 -52°; N5 on C6 equatorial; C9 on C8 axial; C12 on C11 equatorial; F16 on C15 axial	0.00
2	C1-C2-N5-C6 -42°; C2-N5-C6-C7 -70°; C7-C8-C9-O10 154°; C8-C11-C12-F13 -169°; N5 on C6 equatorial; C9 on C8 axial; C12 on C11 equatorial; F16 on C15 axial	14.72
3	C1-C2-N5-C6 -57°; C2-N5-C6-C7 -142°; C7-C8-C9-O10 -18°; C8-C11-C12-F13 -38°; N5 on C6 axial; C9 on C8 equatorial; C12 on C11 axial; F16 on C15 equatorial	27.73
4	C1-C2-N5-C6 41°; C2-N5-C6-C7 58°; C7-C8-C9-O10 152°; C8-C11-C12-F13 -168°; N5 on C6 equatorial; C9 on C8 axial; C12 on C11 equatorial; F16 on C15 axial	28.28
5	C1-C2-N5-C6 176°; C2-N5-C6-C7 -99°; C7-C8-C9-O10 144°; C8-C11-C12-F13 -168°; N5 on C6 equatorial; C9 on C8 axial; C12 on C11 equatorial; F16 on C15 axial	33.77

CC(C)(C)N[C@@H]1C[C@@H](C=O)[C@H](C(F)F)[C@H](F)N1:

conformer	shape	ΔE (kJ/mol)
1	C1-C2-N5-C6 53°; C2-N5-C6-C7 -104°; C7-C8-C9-O10 107°; C8-C11-C12-F13 56°	0.00
2	C1-C2-N5-C6 62°; C2-N5-C6-C7 -132°; C7-C8-C9-O10 124°; C8-C11-C12-F13 -177°	8.02
3	C1-C2-N5-C6 74°; C2-N5-C6-C7 -148°; C7-C8-C9-O10 125°; C8-C11-C12-F13 35°; N5 on C6 equatorial; C9 on C8 axial; C12 on C11 axial; F16 on C15 equatorial	10.38
4	C1-C2-N5-C6 171°; C2-N5-C6-C7 -97°; C7-C8-C9-O10 122°; C8-C11-C12-F13 -48°; N5 on C6 equatorial; C9 on C8 axial; C12 on C11 axial; F16 on C15 equatorial	12.72
5	C1-C2-N5-C6 73°; C2-N5-C6-C7 -150°; C7-C8-C9-O10 102°; C8-C11-C12-F13 65°	13.98

C1CC[C@@H]2C[C@@H]3SCOC[C@@H]3[C@@H]2NC1:

conformer	shape	ΔE (kJ/mol)
1	C5 on C6 axial; C12 on C11 equatorial	0.00
2	differs in other angles	4.88
3	differs in other angles	7.54
4	differs in other angles	16.13
5	differs in other angles	16.94

CO[C@@H]1CCC[C@@H](N(C)C)C[C@@H](C(=O)O)O1:

conformer	shape	ΔE (kJ/mol)
1	C1-O2-C3-C4 -168°; C6-C7-N8-C9 -69°; C11-C12-C13-O14 115°; C12-C13-O15-H37 180°	0.00
2	C1-O2-C3-C4 -167°; C6-C7-N8-C9 -69°; C11-C12-C13-O14 -71°; C12-C13-O15-H37 -178°	3.89
3	C1-O2-C3-C4 -169°; C6-C7-N8-C9 -162°; C11-C12-C13-O14 123°; C12-C13-O15-H37 -179°	16.31
4	C1-O2-C3-C4 -157°; C6-C7-N8-C9 -75°; C11-C12-C13-O14 115°; C12-C13-O15-H37 179°	17.97
5	C1-O2-C3-C4 -93°; C6-C7-N8-C9 -69°; C11-C12-C13-O14 -70°; C12-C13-O15-H37 -179°	22.24

CO[C@@H]1CCC[C@@H](N(C)C)C[C@H](C(=O)O)O1:

conformer	shape	ΔE (kJ/mol)
1	C1-O2-C3-C4 -174°; C6-C7-N8-C9 -57°; C11-C12-C13-O14 -114°; C12-C13-O15-H37 -179°	0.00
2	C1-O2-C3-C4 -171°; C6-C7-N8-C9 56°; C11-C12-C13-O14 59°; C12-C13-O15-H37 -1°; hydrogen bond O15-H···O16 1.86 Å	5.78
3	C1-O2-C3-C4 -175°; C6-C7-N8-C9 -75°; C11-C12-C13-O14 -125°; C12-C13-O15-H37 180°	7.51
4	C1-O2-C3-C4 -178°; C6-C7-N8-C9 55°; C11-C12-C13-O14 -106°; C12-C13-O15-H37 -177°	10.10
5	C1-O2-C3-C4 -169°; C6-C7-N8-C9 72°; C11-C12-C13-O14 65°; C12-C13-O15-H37 -3°; hydrogen bond O15-H···O16 1.90 Å	10.96

CO[C@@H]1CCC[C@H](N(C)C)C[C@@H](C(=O)O)O1:

conformer	shape	ΔE (kJ/mol)
1	C1-O2-C3-C4 -164°; C6-C7-N8-C9 -52°; C11-C12-C13-O14 109°; C12-C13-O15-H37 178°	0.00
2	C1-O2-C3-C4 -164°; C6-C7-N8-C9 -166°; C11-C12-C13-O14 108°; C12-C13-O15-H37 178°	4.45
3	C1-O2-C3-C4 -154°; C6-C7-N8-C9 73°; C11-C12-C13-O14 -7°; C12-C13-O15-H37 -2°; hydrogen bond O15-H···O2 1.84 Å	4.64
4	C1-O2-C3-C4 -74°; C6-C7-N8-C9 -68°; C11-C12-C13-O14 -25°; C12-C13-O15-H37 1°; hydrogen bond O15-H···O2 1.84 Å	9.38
5	C1-O2-C3-C4 56°; C6-C7-N8-C9 171°; C11-C12-C13-O14 -65°; C12-C13-O15-H37 -1°; hydrogen bond O15-H···O2 1.82 Å; hydrogen bond O15-H···O16 2.26 Å	11.03